Calculated enthalpies of isomers (isolated molecules, 298.15 K, from a machine-learned potential, ±0.2 kcal/mol)

C9H13NO2:

| isomer | enthalpy above the lowest of these (kcal/mol) |
| --- | --- |
| O=[N+]([O-])[C@H]1C[C@H]1/C=C\C1CCC1 | 2.4 |
| O=[N+]([O-])[C@H]1C[C@@H]1/C=C\C1CCC1 | 1.6 |
| O=[N+]([O-])[C@H]1C[C@H]1/C=C/C1CCC1 | 0.9 |
| O=[N+]([O-])[C@H]1C[C@@H]1/C=C/C1CCC1 | 0.0 |

C8H11N3:

| isomer | enthalpy above the lowest of these (kcal/mol) |
| --- | --- |
| NC[N@]1C[C@@H]1c1ccncc1 | 3.6 |
| NC[N@]1C[C@H]1c1ccncc1 | 0.0 |